**Geometry, calculated (gas phase, Å, at the energy minimum)**

C/N=C(/C)C(=O)OC, C5H9NO2

17
C5H9NO2
C 2.1047 0.2740 0.5593
H -0.5910 -2.9420 -0.9504
H -1.6905 -1.7903 -1.7267
C -1.1989 2.0457 0.8753
H 2.4635 0.0708 -0.4486
H -1.8292 1.3174 0.3654
O 0.1346 -1.0039 -1.1186
H 2.2975 -0.6159 1.1599
C -0.2612 -0.5398 0.0755
H -1.3059 3.0191 0.4012
H -1.5476 2.1438 1.9022
C 0.6388 0.5847 0.5382
O -1.1950 -0.9813 0.6939
H 2.6394 1.1202 0.9795
C -0.6516 -2.0917 -1.6244
N 0.2157 1.7225 0.9082
H -0.2233 -2.3333 -2.5898

Rotational constants (GHz): 3.086, 1.554, 1.193

C/N=C(/C)C(C)(C)C, C7H15N

23
C7H15N
C -1.4672 -1.3224 -0.1438
H -1.4113 -1.8860 0.7878
H -2.5036 -1.0149 -0.2857
H -1.2030 -1.9866 -0.9638
C -0.7364 0.6634 -1.4348
H -0.4230 0.0256 -2.2622
H -0.7569 1.8177 1.0195
H 2.7240 2.1572 0.6755
C 1.7385 1.7042 0.7543
C -0.5823 -0.0704 -0.0969
H -1.7823 0.9322 -1.5931
H 1.0598 2.2520 0.1006
H 2.3656 -1.9638 -0.1808
C 1.2910 -1.8628 -0.2891
C -1.1128 0.7940 1.0542
H 1.4001 1.8298 1.7831
H -2.2017 0.8238 1.0004
C 0.9028 -0.4501 0.0733
H -0.8380 0.3693 2.0204
N 1.8748 0.2955 0.4287
H 1.0128 -2.0863 -1.3204
H 0.7911 -2.5960 0.3428
H -0.1421 1.5744 -1.4698

Rotational constants (GHz): 2.397, 1.827, 1.366

C/N=C(\C)C(C)(C)C, C7H15N

23
C7H15N
C 0.3566 1.3777 -1.1601
C 0.8512 -1.6274 -0.8335
C 1.6865 -0.2490 1.0828
H 1.4104 -2.4882 -0.4654
H 0.1652 -2.4111 1.6652
C -2.2534 1.7968 -0.3054
N -1.5347 0.6448 0.2146
H 0.3613 2.3999 -0.7800
H 2.3510 0.3218 0.4347
H -1.3143 -1.9278 0.8157
H -0.7300 -0.9621 2.1588
H 1.4108 0.3795 1.9301
H -0.1809 1.3928 -2.1093
H 2.2472 -1.1033 1.4633
H 1.3820 1.0809 -1.3549
H 1.4857 -1.0989 -1.5446
H -3.2674 1.7868 0.0840
H -2.3037 1.7893 -1.3972
C 0.4360 -0.7401 0.3450
H -1.7798 2.7343 -0.0027
H -0.0265 -1.9964 -1.3652
C -0.3378 0.4594 -0.1821
C -0.4155 -1.5600 1.3061

Rotational constants (GHz): 2.957, 1.469, 1.268